Interaction energies, calculated (gas phase, molecules kept rigid in the shapes that they have in contact, zero with the same shapes far apart, machine-learned potential, ±0.1 kcal/mol)

C=C[C@@H]1CO1 and acetic acid, CC(=O)O, O···H:

| distance (Å) | energy (kcal/mol) |
| --- | --- |
| 1.37 | -1.6 |
| 1.57 | -8.0 |
| 1.77 | -9.4 |
| 1.97 | -8.7 |
| 2.17 | -7.4 |
| 2.47 | -5.4 |
| 2.77 | -3.8 |
| 3.27 | -2.2 |
| 3.77 | -1.3 |
| 4.77 | -0.5 |
| 5.77 | -0.3 |
| 7.77 | -0.1 |

S=CS and ammonia, N, S···N:

| distance (Å) | energy (kcal/mol) |
| --- | --- |
| 2.95 | -3.4 |
| 3.15 | -6.2 |
| 3.35 | -6.8 |
| 3.55 | -6.5 |
| 3.75 | -5.7 |
| 4.05 | -4.4 |
| 4.35 | -3.2 |
| 4.85 | -1.9 |
| 5.35 | -1.1 |
| 6.35 | -0.5 |
| 7.35 | -0.2 |
| 9.35 | -0.1 |

CO[SiH2]C(=O)O and uracil, O=c1cc[nH]c(=O)[nH]1, H···O:

| distance (Å) | energy (kcal/mol) |
| --- | --- |
| 1.35 | -3.4 |
| 1.55 | -10.8 |
| 1.75 | -12.4 |
| 1.95 | -11.6 |
| 2.15 | -10.0 |
| 2.45 | -7.6 |
| 2.75 | -5.6 |
| 3.25 | -3.5 |
| 3.75 | -2.2 |
| 4.75 | -1.1 |
| 5.75 | -0.6 |
| 7.75 | -0.2 |

[C-]#[N+]CP(C)C and hydrogen cyanide, C#N, C···H:

| distance (Å) | energy (kcal/mol) |
| --- | --- |
| 1.90 | -3.3 |
| 2.10 | -5.3 |
| 2.30 | -5.7 |
| 2.50 | -5.5 |
| 2.70 | -4.9 |
| 3.00 | -4.0 |
| 3.30 | -3.2 |
| 3.80 | -2.2 |
| 4.30 | -1.6 |
| 5.30 | -0.9 |
| 6.30 | -0.5 |
| 8.30 | -0.3 |

O=CCCC=O and tetrahydrofuran, C1CCOC1, C···O:

| distance (Å) | energy (kcal/mol) |
| --- | --- |
| 2.42 | -3.0 |
| 2.62 | -5.9 |
| 2.82 | -6.6 |
| 3.02 | -6.2 |
| 3.22 | -5.4 |
| 3.52 | -4.2 |
| 3.82 | -3.1 |
| 4.32 | -1.9 |
| 4.82 | -1.1 |
| 5.82 | -0.4 |
| 6.82 | -0.2 |
| 8.82 | 0.0 |

trimethylamine, CN(C)C and ethylene, C=C, N···C:

| distance (Å) | energy (kcal/mol) |
| --- | --- |
| 3.14 | -0.7 |
| 3.34 | -2.1 |
| 3.54 | -2.4 |
| 3.74 | -2.2 |
| 3.94 | -1.9 |
| 4.24 | -1.4 |
| 4.54 | -1.0 |
| 5.04 | -0.6 |
| 5.54 | -0.3 |
| 6.54 | -0.1 |
| 7.54 | -0.1 |
| 9.54 | 0.0 |